Geometry (computed, gas phase, Å, at the energy minimum):

**CCS(=O)(=O)/C(=C/CCO)c1n[nH]cc1[N+](=O)[O-], C9H13N3O5S**

31
C9H13N3O5S
H 2.3294 1.7970 -1.9836
H 1.3892 3.7755 -0.8563
H -2.2624 -0.0348 -2.0687
C 0.7326 2.9482 -1.1404
C -2.3896 -0.7936 -1.2981
N 1.8250 -2.6560 1.1150
H 0.3792 0.3757 -2.5558
H -2.8782 -0.9813 0.7934
O 1.9928 -2.7961 -0.0852
H 2.0828 1.5203 -0.2597
C 1.2482 -1.4209 1.5589
H -2.1733 0.5858 0.3530
C 0.2946 -0.4167 -0.6431
O -0.9563 -2.6446 -0.1554
H 0.3182 3.1760 -2.1226
S -0.8451 -1.6680 -1.2011
O -0.4887 -2.0465 -2.5349
H -3.8372 0.2152 -0.0856
N 0.7248 0.2596 2.8040
C 1.2883 -0.9578 2.8516
C 0.6290 -0.4177 0.7854
H -3.0754 -1.5564 -1.6705
C 1.5703 1.6677 -1.2104
H 0.5775 0.8964 3.5657
H 1.6743 -1.4037 3.7494
C 0.7165 0.4879 -1.5306
O 2.1370 -3.4631 1.9819
N 0.3113 0.6108 1.5715
C -2.8416 -0.2093 0.0276
O -0.3641 2.8451 -0.2573
H -0.1091 2.3054 0.5019

Rotational constants (GHz): 0.469, 0.373, 0.286

**CCS(=O)(=O)[C@]1(OC)C[C@]2(C(C)(C)C)C[C@@H]2[C@@H]1CNC1CCC1, C18H33NO3S**

56
C18H33NO3S
H -0.0612 -2.5220 0.8951
H -3.3220 -4.4263 3.1834
H 2.9950 3.2505 -0.4071
C 1.9313 3.2687 -0.1849
C 0.5561 0.0300 -1.8299
H -1.6989 -2.2560 3.2797
H -0.8335 -4.5773 3.5557
H 1.3742 3.5227 -1.0826
H -1.2825 -1.0638 -1.2248
H -1.6209 -0.6224 0.7875
H 0.2211 1.5629 -4.0824
H 1.3247 -1.9840 -3.6745
H -0.5960 -4.6818 1.7997
H 2.7635 -1.1446 -4.2316
O -2.1420 1.8139 1.0954
C 0.4667 -0.0216 0.6655
H 2.2510 2.1009 -2.6487
H -2.1125 3.0463 3.5680
H -2.9992 -5.3488 1.7066
H 1.3124 -0.0182 1.3527
H -2.4662 -3.2315 0.4891
C 2.0824 -1.2561 -3.3877
H 0.1909 2.1959 -1.8918
C -0.1967 2.6455 2.6539
C -1.2200 -4.2608 2.5900
H -1.2292 4.4954 3.0768
O 1.6190 1.9689 0.3097
N -0.3349 -2.0343 1.7420
O -0.8260 3.7880 0.3976
H -0.7179 3.5920 4.5071
H 1.7203 4.0306 0.5640
H -0.0847 1.6391 3.0536
H 1.2761 0.6329 -5.1446
S -0.8762 2.4899 1.0175
C -0.7086 -0.6702 1.3916
C 1.4709 0.1042 -3.0514
H 0.7898 3.0901 2.5384
H 1.7288 -1.4203 -0.5594
H -0.1681 -0.1183 -4.4548
H 2.6558 -1.6598 -2.5529
H -3.5811 -2.4621 1.6419
H -1.1955 1.2579 -1.3887
H 3.2956 1.0986 -3.6451
H -0.9381 -0.1436 2.3180
H -0.0852 -2.0841 -2.1372
C -0.1074 1.3162 -1.3285
C -0.2572 -1.2008 -1.5407
C 0.3219 1.4319 0.1420
C 0.8528 -0.7895 -0.5998
C -2.7190 -4.4680 2.2781
C -2.7106 -3.1076 1.5462
H 3.1779 0.7981 -1.9034
C 2.6153 1.0850 -2.7927
C -1.1262 3.5001 3.5031
C 0.6496 0.5750 -4.2534
C -1.4257 -2.7577 2.3485

Rotational constants (GHz): 0.261, 0.201, 0.130

**CCS(=O)(=O)[C@]1(OC)C[C@@]2(C(C)(C)C)C[C@H]2[C@H]1CNC1CCC1, C18H33NO3S**

56
C18H33NO3S
C 1.1059 1.4831 1.3549
H 3.7996 1.9890 1.8472
O 0.4876 1.2848 -1.8710
H -0.3122 -0.1518 -3.7523
C 0.6069 -1.8085 -2.7043
H 1.1313 -2.7405 -2.9242
H 1.5958 3.0419 -1.7592
H -0.0118 1.7518 3.8634
C 0.9269 0.4226 -0.8480
C 2.2187 0.2179 3.1954
H 0.9413 2.5771 -3.3381
C -3.9438 -3.6959 -0.5268
C 1.8269 1.6105 2.6956
H -3.5842 -0.1499 -0.2127
H -3.8444 -3.0070 1.6438
C -0.3023 -0.0145 -0.0164
H 3.5762 2.6195 3.4769
H -4.9009 -4.0409 -0.9082
O 2.0442 -1.9615 -0.5574
S 1.7670 -1.0189 -1.6088
H -2.3738 -3.0573 -2.0356
H -0.1348 2.7279 -0.0332
H 0.7431 3.3134 3.5129
C -2.7580 -1.9732 -0.0501
H -3.8299 -2.0399 -1.9563
O 2.8548 -0.5135 -2.4061
C -3.9571 -2.6613 0.6195
H -0.4725 3.0092 1.7331
H -1.5696 -0.3915 -1.7470
H 1.4483 2.2409 4.7177
H 2.5415 1.7863 -0.2822
H -4.8372 -2.0192 0.5527
H -1.8266 -2.4046 0.3234
H 2.6007 0.2117 0.4837
H -0.2898 -1.6796 -4.6441
H 2.8279 3.4437 2.1048
H 1.3311 -0.3936 3.3629
H 2.8589 -0.3073 2.4873
H -0.8328 0.5653 2.0697
C -1.6361 0.0683 -0.7528
H -1.8795 1.1181 -0.9070
C -0.2575 0.8729 1.2095
C 1.4182 2.2045 -2.4356
H 2.7618 0.2958 4.1382
C 0.2764 -1.0383 -3.9704
C 1.9276 1.0088 0.1665
H -0.2682 -2.0571 -2.1053
H 2.3581 1.7219 -2.6919
C 3.0830 2.4657 2.5162
N -2.6894 -0.5367 0.0581
C -0.0688 2.3524 0.9785
C 0.9420 2.2692 3.7526
C -3.1564 -2.6776 -1.3807
H 1.1915 -0.7326 -4.4725
H -3.3299 -4.5583 -0.2742
H -0.1255 -1.0434 0.3079

Rotational constants (GHz): 0.295, 0.192, 0.144

**CCS(=O)(=O)[C@]1(S)CS[C@](C)(C(F)(F)CCO)O[C@@H]1N, C10H19F2NO4S3**

39
C10H19F2NO4S3
H -1.5128 1.0976 1.2148
H -1.5282 -4.1692 -3.6905
O -0.8237 -3.1188 0.2297
F -0.3046 3.4208 0.7731
H 2.8595 2.9019 1.1916
C -1.0426 1.6031 2.0571
H -0.6812 0.8555 2.7618
S 2.3909 -2.3572 -0.6879
C -2.0560 2.4858 2.7593
H -0.1823 -0.8273 1.4029
C 0.8484 -1.0616 1.1475
H -2.4916 3.1934 2.0523
N 0.6870 0.0352 -2.4479
H 0.3895 -3.8117 -2.1111
S -0.5930 -2.1485 -0.8022
H 2.2186 0.2700 -1.0987
F 0.7892 2.9741 2.6023
C 1.1935 1.6170 0.7328
H 0.0764 -2.3247 -3.0410
H 1.8967 3.4144 -0.2062
O -3.0465 1.6097 3.2787
H 3.0139 2.0373 -0.3342
C -0.3365 -3.0324 -2.3253
C 0.9665 -1.2866 -0.3697
O 0.4810 1.1033 -0.3719
C -1.6756 -3.6052 -2.7723
H -2.3956 -2.8125 -2.9598
O -1.5781 -1.1224 -1.0326
H -2.0815 -4.2741 -2.0167
S 1.9371 0.2546 1.7192
H -0.3277 0.0468 -2.4503
H 1.1227 -1.9630 1.6910
C 0.1400 2.3881 1.5535
C 1.1462 0.0732 -1.0976
H 2.4744 -2.0673 -1.9937
H -1.5740 3.0484 3.5616
C 2.3142 2.5567 0.3159
H -3.7239 2.1376 3.7028
H 1.0096 0.8578 -2.9380

Rotational constants (GHz): 0.419, 0.191, 0.164